Conformers, calculated (isolated molecules, atoms numbered as in the SMILES, hydrogens last, ±0.4 kJ/mol):

NC(=O)c1ccnc(O)n1

conformer,shape,relative energy (kJ/mol)
1,H11-N1-C2-O3 179°; N1-C2-C4-C5 180°; N7-C8-O9-H15 0°,0.00
2,H11-N1-C2-O3 179°; N1-C2-C4-C5 -180°; N7-C8-O9-H15 -180°,5.34

15
NC(=O)c1ccnc(O)n1 conformer 1, 0.00 kJ/mol
N 1.8422 1.0674 1.6325
C 1.3431 -0.1671 1.4372
O 1.6833 -1.1649 2.0451
C 0.2842 -0.2356 0.3641
C -0.3097 -1.4508 0.0641
C -1.2663 -1.4268 -0.9385
N -1.6044 -0.3080 -1.5812
C -0.9629 0.7938 -1.1992
O -1.2801 1.9321 -1.8245
N -0.0323 0.9003 -0.2602
H 1.5060 1.8280 1.0690
H 2.5640 1.1972 2.3154
H -0.0252 -2.3462 0.5915
H -1.7835 -2.3259 -1.2449
H -1.9585 1.7066 -2.4705

15
NC(=O)c1ccnc(O)n1 conformer 2, 5.34 kJ/mol
N 2.0707 -1.5101 0.2769
C 1.1521 -1.3193 -0.6899
O 1.1328 -1.9056 -1.7551
C 0.1034 -0.2889 -0.3542
C -0.8967 -0.0103 -1.2670
C -1.8219 0.9516 -0.8819
N -1.7688 1.5829 0.2890
C -0.7614 1.2294 1.0786
O -0.7065 1.8644 2.2545
N 0.1837 0.3263 0.8301
H 2.0170 -0.9747 1.1235
H 2.8069 -2.1720 0.1213
H -0.9335 -0.5240 -2.2135
H -2.6396 1.2309 -1.5329
H 0.0617 1.5195 2.7207

NC(=O)c1nccc(-c2cccs2)n1

conformer,shape,relative energy (kJ/mol)
1,H15-N1-C2-O3 -1°; N1-C2-C4-N5 -2°; C7-C8-C9-C10 0°,0.00
2,H15-N1-C2-O3 -180°; N1-C2-C4-N5 0°; C7-C8-C9-C10 -180°,0.54
3,H15-N1-C2-O3 179°; N1-C2-C4-N5 -178°; C7-C8-C9-C10 0°,1.91
4,H15-N1-C2-O3 1°; N1-C2-C4-N5 -178°; C7-C8-C9-C10 -179°,5.80

NC(=O)c1nccc(C2CCC2)n1

conformer,shape,relative energy (kJ/mol)
1,H14-N1-C2-O3 0°; N1-C2-C4-N5 1°; C7-C8-C9-C10 129°,0.00
2,H14-N1-C2-O3 -180°; N1-C2-C4-N5 180°; C7-C8-C9-C10 128°,3.77
3,H14-N1-C2-O3 0°; N1-C2-C4-N5 -1°; C7-C8-C9-C10 -143°,5.59
4,H14-N1-C2-O3 0°; N1-C2-C4-N5 0°; C7-C8-C9-C10 53°,6.51
5,H14-N1-C2-O3 -1°; N1-C2-C4-N5 178°; C7-C8-C9-C10 -144°,7.05

NC(=O)c1nccc(Cl)n1

conformer,shape,relative energy (kJ/mol)
1,H11-N1-C2-O3 -1°; N1-C2-C4-N5 179°,0.00
2,H11-N1-C2-O3 -179°; N1-C2-C4-N5 0°,0.08

14
NC(=O)c1nccc(Cl)n1 conformer 1, 0.00 kJ/mol
N 0.3655 -1.0494 -2.4359
C -0.4947 -0.1376 -1.9303
O -1.3510 0.4317 -2.5687
C -0.2909 0.1269 -0.4476
N -1.0858 1.0241 0.1175
C -0.8846 1.2389 1.4198
C 0.0872 0.5758 2.1514
C 0.8506 -0.3403 1.4410
Cl 2.0883 -1.2284 2.2457
N 0.6788 -0.5757 0.1557
H 0.2836 -1.2930 -3.4044
H 1.0351 -1.4966 -1.8384
H -1.5276 1.9699 1.8916
H 0.2455 0.7536 3.2025

14
NC(=O)c1nccc(Cl)n1 conformer 2, 0.08 kJ/mol
N 1.4395 -1.6302 -1.6206
C 0.1739 -1.6116 -1.1469
O -0.6721 -2.4393 -1.3992
C -0.1087 -0.4232 -0.2428
N 0.8929 0.4259 -0.0228
C 0.6203 1.4649 0.7729
C -0.6263 1.6571 1.3381
C -1.5820 0.6949 1.0271
Cl -3.1680 0.8420 1.6817
N -1.3458 -0.3404 0.2494
H 2.0835 -0.9093 -1.3537
H 1.7139 -2.3844 -2.2204
H 1.4287 2.1591 0.9584
H -0.8498 2.4945 1.9787

NC(=O)c1nccc(N)n1

conformer,shape,relative energy (kJ/mol)
1,H11-N1-C2-O3 -1°; N1-C2-C4-N5 -1°; C7-C8-N9-H15 -20°,0.00
2,H11-N1-C2-O3 -179°; N1-C2-C4-N5 -179°; C7-C8-N9-H15 -166°,6.18

16
NC(=O)c1nccc(N)n1 conformer 1, 0.00 kJ/mol
N -0.5368 -0.7911 2.9543
C 0.4744 -0.7679 2.0575
O 1.6043 -1.1427 2.2851
C 0.0572 -0.2166 0.7033
N -1.2191 0.1395 0.5714
C -1.5596 0.6110 -0.6378
C -0.6634 0.7272 -1.6738
C 0.6555 0.3212 -1.4119
N 1.6419 0.4258 -2.3417
N 1.0112 -0.1547 -0.2179
H -0.3570 -1.1527 3.8709
H -1.4485 -0.4772 2.6764
H -2.5933 0.9037 -0.7659
H -0.9596 1.1147 -2.6371
H 1.3930 0.5093 -3.3087
H 2.4998 -0.0494 -2.1239

16
NC(=O)c1nccc(N)n1 conformer 2, 6.18 kJ/mol
N -1.5995 2.0619 1.1555
C -2.0475 1.0213 0.4147
O -3.2129 0.8213 0.1537
C -0.9377 0.1023 -0.0707
N -1.3082 -0.9266 -0.8147
C -0.3069 -1.7183 -1.2257
C 1.0135 -1.4936 -0.9095
C 1.2871 -0.3722 -0.1141
N 2.5602 -0.0247 0.2297
N 0.3057 0.4260 0.3057
H -0.6164 2.1700 1.3176
H -2.2671 2.7249 1.4997
H -0.5895 -2.5679 -1.8335
H 1.8001 -2.1460 -1.2586
H 2.6464 0.6498 0.9684
H 3.2727 -0.7283 0.1819

NC(=O)c1nccc(Oc2ccccc2)n1

conformer,shape,relative energy (kJ/mol)
1,H17-N1-C2-O3 -1°; N1-C2-C4-N5 1°; C7-C8-O9-C10 179°; C8-O9-C10-C11 -69°,0.00
2,H17-N1-C2-O3 -180°; N1-C2-C4-N5 -1°; C7-C8-O9-C10 179°; C8-O9-C10-C11 -83°,0.16
3,H17-N1-C2-O3 -179°; N1-C2-C4-N5 179°; C7-C8-O9-C10 -180°; C8-O9-C10-C11 -92°,1.15
4,H17-N1-C2-O3 3°; N1-C2-C4-N5 2°; C7-C8-O9-C10 -1°; C8-O9-C10-C11 -90°,7.67